A relaxed molecule: calculated positions (Å); atoms in no particular order

| atom | x (Å) | y (Å) | z (Å) |
| --- | --- | --- | --- |
| C1 | -0.750 | 1.996 | -2.047 |
| H2 | -0.773 | -0.098 | -2.561 |
| H3 | 0.890 | 4.655 | -0.479 |
| C4 | 0.212 | 0.053 | -0.705 |
| H5 | -1.927 | -2.791 | 1.127 |
| H6 | 1.628 | -2.564 | 2.213 |
| C7 | -0.102 | 0.601 | -2.066 |
| H8 | 0.116 | 0.147 | 2.205 |
| H9 | 1.022 | 3.246 | -2.446 |
| H10 | -0.626 | 3.756 | 0.083 |
| H11 | -1.175 | 2.183 | -3.035 |
| H12 | -0.687 | -3.496 | 2.171 |
| H13 | -0.261 | -1.258 | 3.213 |
| C14 | 0.160 | 3.877 | -0.652 |
| C15 | -0.306 | -1.087 | -0.236 |
| H16 | -1.573 | 2.008 | -1.330 |
| C17 | 0.217 | 3.096 | -1.732 |
| C18 | -0.447 | -0.783 | 2.248 |
| C19 | 1.448 | -2.076 | 1.252 |
| H20 | 2.067 | -1.184 | 1.194 |
| C21 | -0.860 | -3.006 | 1.212 |
| C22 | -0.036 | -1.723 | 1.112 |
| H23 | -0.975 | -1.613 | -0.907 |
| O24 | 1.114 | 0.765 | 0.046 |
| H25 | 1.154 | 1.668 | -0.286 |
| H26 | 0.817 | 0.644 | -2.658 |
| H27 | 1.755 | -2.761 | 0.460 |
| H28 | -0.589 | -3.705 | 0.419 |
| H29 | -1.511 | -0.547 | 2.184 |

Bonds of each atom but hydrogen, with their lengths:
C1: C7 1.538, H11 1.092, H16 1.092, C17 1.498
C4: C7 1.500, C15 1.337, O24 1.373
C7: C1 1.538, H2 1.088, C4 1.500, H26 1.094
C14: H3 1.081, H10 1.083, C17 1.334
C15: C4 1.337, C22 1.515, H23 1.084
C17: C1 1.498, H9 1.086, C14 1.334
C18: H8 1.088, H13 1.092, C22 1.531, H29 1.092
C19: H6 1.093, H20 1.087, C22 1.532, H27 1.091
C21: H5 1.092, H12 1.091, C22 1.528, H28 1.091
C22: C15 1.515, C18 1.531, C19 1.532, C21 1.528
O24: C4 1.373, H25 0.963

Double bonds: C4=C15, C14=C17

SMILES: C=CCC/C(O)=C/C(C)(C)C

Atoms in the order of the SMILES: C14, C17, C1, C7, C4, O24, C15, C22, C19, C18, C21